Computed electron affinities of radicals (gas phase, 298.15 K, ±0.02 eV)

| radical | anion | electron affinity (eV) |
| --- | --- | --- |
| O=C[CH]C=C[SiH3] | O=C[CH-]C=C[SiH3] | 2.368 |
| [C]#CC(O)C=CC#CC | [C-]#CC(O)C=CC#CC | 3.426 |
| C#CC([O])C=CC#CC | C#CC([O-])C=CC#CC | 2.599 |